Calculated conformers of Cc1cccc(N[N+](=O)[O-])c1 (gas phase, atoms numbered as in the SMILES, hydrogens last, from a machine-learned potential, ±0.4 kJ/mol):

conformer: shape, energy above the lowest (kJ/mol)
- 1: C5-C6-N7-N8 118°; C6-N7-N8-O9 -154°, 0.0
- 2: C5-C6-N7-N8 -118°; C6-N7-N8-O9 154°, 0.2
- 3: C5-C6-N7-N8 65°; C6-N7-N8-O9 -29°, 0.6
- 4: C5-C6-N7-N8 141°; C6-N7-N8-O9 -27°, 5.7
- 5: C5-C6-N7-N8 39°; C6-N7-N8-O9 27°, 6.0